**Conformers of OB(O)OB(O)C[C@@H]1C[C@@H](Cl)[C@@H](F)CS[C@@H]1F (calculated, isolated molecules, atoms numbered as in the SMILES, hydrogens last, ±0.004 eV)**

conformer: shape | relative energy (eV)
- 1: H18-O1-B2-O3 178°; O1-B2-O3-H19 -1°; O1-B2-O4-B5 173°; B2-O4-B5-O6 9°; O4-B5-O6-H20 -3°; hydrogen bond O6-H···O3 1.96 Å | 0.000
- 2: H18-O1-B2-O3 0°; O1-B2-O3-H19 180°; O1-B2-O4-B5 -2°; B2-O4-B5-O6 5°; O4-B5-O6-H20 -2°; hydrogen bond O6-H···O1 1.96 Å | 0.067
- 3: H18-O1-B2-O3 -180°; O1-B2-O3-H19 0°; O1-B2-O4-B5 0°; B2-O4-B5-O6 0°; O4-B5-O6-H20 -179°; hydrogen bond O1-H···O6 1.98 Å | 0.075
- 4: H18-O1-B2-O3 -3°; O1-B2-O3-H19 0°; O1-B2-O4-B5 -49°; B2-O4-B5-O6 -14°; O4-B5-O6-H20 -176° | 0.332
- 5: H18-O1-B2-O3 1°; O1-B2-O3-H19 -1°; O1-B2-O4-B5 -153°; B2-O4-B5-O6 -157°; O4-B5-O6-H20 -174° | 0.367